Reaction enthalpies from bond strengths, calculated (gas phase, 298.15 K, bond dissociation enthalpies in kJ/mol, ±2 kJ/mol):

Fc1cccc(C2CC2)n1 + S (hydrogen sulfide) -> SC1CC1 (mercaptocyclopropane) + Fc1ccccn1 (2-fluoropyridine): ΔH 39 kJ/mol
  broken: C-C in Fc1cccc(C2CC2)n1 463, S-H in S (hydrogen sulfide) 380
  formed: C-S in SC1CC1 (mercaptocyclopropane) 349, C-H in Fc1ccccn1 (2-fluoropyridine) 455

Fc1cccc(Cc2ccccc2)n1 + [H][H] (hydrogen) -> Fc1ccccn1 (2-fluoropyridine) + Cc1ccccc1 (toluene): ΔH -24 kJ/mol
  broken: C-C in Fc1cccc(Cc2ccccc2)n1 371, H-H in [H][H] (hydrogen) 435
  formed: C-H in Fc1ccccn1 (2-fluoropyridine) 455, C-H in Cc1ccccc1 (toluene) 375

Fc1cccc(S)n1 + N (ammonia) -> Nc1cccc(F)n1 + S (hydrogen sulfide): ΔH -18 kJ/mol
  broken: C-S in Fc1cccc(S)n1 360, N-H in N (ammonia) 449
  formed: C-N in Nc1cccc(F)n1 447, S-H in S (hydrogen sulfide) 380